Conformers (calculated, gas phase, atoms numbered as in the SMILES, hydrogens last, machine-learned potential, ±0.4 kJ/mol):

O=C[C@@H]1C[C@H](C(=O)O)CC[C@H]1C(F)(F)F

conformer: shape, relative energy (kJ/mol)
1: O1-C2-C3-C4 134°; C4-C5-C6-O7 11°; C5-C6-O8-H21 -178°; C10-C11-C12-F13 -53°; C2 on C3 axial; C6 on C5 axial; C12 on C11 axial, 0.0
2: O1-C2-C3-C4 -99°; C4-C5-C6-O7 -20°; C5-C6-O8-H21 178°; C10-C11-C12-F13 63°; C2 on C3 equatorial; C6 on C5 equatorial; C12 on C11 equatorial, 1.9
3: O1-C2-C3-C4 127°; C4-C5-C6-O7 -146°; C5-C6-O8-H21 178°; C10-C11-C12-F13 66°; C2 on C3 axial; C6 on C5 axial; C12 on C11 axial, 3.7
4: O1-C2-C3-C4 75°; C4-C5-C6-O7 -10°; C5-C6-O8-H21 179°; C10-C11-C12-F13 59°; C2 on C3 equatorial; C6 on C5 equatorial; C12 on C11 equatorial, 4.1
5: O1-C2-C3-C4 -97°; C4-C5-C6-O7 132°; C5-C6-O8-H21 -178°; C10-C11-C12-F13 63°; C2 on C3 equatorial; C6 on C5 equatorial; C12 on C11 equatorial, 5.6

N#CC=C=C[C@@H]1CO1

1: C4-C5-C6-C7 -152°, 0.0
2: C4-C5-C6-C7 -151°, 1.3

Sc1ncccc1Br

1: H9-S1-C2-N3 0°, 0.0
2: H9-S1-C2-N3 180°, 4.6

CC#CCCCc1ccncc1

1: C3-C4-C5-C6 59°; C4-C5-C6-C7 60°; C5-C6-C7-C8 -98°, 0.0
2: C3-C4-C5-C6 -63°; C4-C5-C6-C7 180°; C5-C6-C7-C8 90°, 2.9
3: C3-C4-C5-C6 -62°; C4-C5-C6-C7 179°; C5-C6-C7-C8 97°, 2.9
4: C3-C4-C5-C6 -178°; C4-C5-C6-C7 -62°; C5-C6-C7-C8 108°, 4.6
5: C3-C4-C5-C6 180°; C4-C5-C6-C7 180°; C5-C6-C7-C8 89°, 5.0

COC(=O)c1cc(C(=O)Nc2cccnn2)cnn1

1: C1-O2-C3-O4 0°; O2-C3-C5-C6 -179°; C6-C7-C8-O9 157°; C7-C8-N10-C11 -180°; C8-N10-C11-C12 -7°, 0.0
2: C1-O2-C3-O4 -1°; O2-C3-C5-C6 178°; C6-C7-C8-O9 -21°; C7-C8-N10-C11 -179°; C8-N10-C11-C12 -6°, 1.8
3: C1-O2-C3-O4 0°; O2-C3-C5-C6 1°; C6-C7-C8-O9 156°; C7-C8-N10-C11 180°; C8-N10-C11-C12 -6°, 7.6
4: C1-O2-C3-O4 0°; O2-C3-C5-C6 -4°; C6-C7-C8-O9 -21°; C7-C8-N10-C11 -179°; C8-N10-C11-C12 -6°, 7.8
5: C1-O2-C3-O4 0°; O2-C3-C5-C6 -178°; C6-C7-C8-O9 133°; C7-C8-N10-C11 -16°; C8-N10-C11-C12 -31°, 25.5

C/C(=C/S)CN

1: C2-C3-S4-H11 163°; C1-C2-C5-N6 66°; C2-C5-N6-H14 -176°, 0.0
2: C2-C3-S4-H11 -27°; C1-C2-C5-N6 -114°; C2-C5-N6-H14 57°, 0.4
3: C2-C3-S4-H11 4°; C1-C2-C5-N6 79°; C2-C5-N6-H14 63°, 4.6
4: C2-C3-S4-H11 1°; C1-C2-C5-N6 88°; C2-C5-N6-H14 -62°, 4.8
5: C2-C3-S4-H11 152°; C1-C2-C5-N6 43°; C2-C5-N6-H14 169°, 5.7